Isomers of C10H19BO7, computed (gas phase, 298.15 K, ±0.3 kcal/mol):

isomer: enthalpy above the lowest of these (kcal/mol)
OCCOB(O)[C@@H]1C[C@@H]2O[C@@H](C(O)O)CC[C@@]21O: 0.0
OCCOB(O)[C@@H]1C[C@@H]2O[C@H](C(O)O)CC[C@@]21O: 1.3
OCCOB(O)[C@@H]1C[C@H]2O[C@@H](C(O)O)CC[C@]21O: 1.8